**Computed tautomeric equilibria (gas phase, 298.15 K, ±0.013 to 0.03 eV)**

tautomer A: tautomer B, ΔH (A to B) (eV), ΔG (A to B) (eV)
N#Cc1nc2cc(Cc3ccccc3)ccc2[nH]1: N#Cc1nc2ccc(Cc3ccccc3)cc2[nH]1, -0.017, -0.024
CC(O)=NC1CC(S)OC1=O: CC(=O)NC1CC(S)OC1=O, -0.469, -0.528
C=C(O)NC1CC(S)OC1=O: CC(=O)NC1CC(S)OC1=O, -1.091, -1.130
C=C(O)NC1=C(O)OC(S)C1: CC(=O)NC1CC(S)OC1=O, -2.073, -2.118
CC(=O)NC1=C(O)OC(S)C1: CC(=O)NC1CC(S)OC1=O, -0.849, -0.881
CC#CC=CO: CC#CCC=O, -0.058, -0.089